**Computed reaction thermochemistry (isolated molecules, 298.15 K, ±2 kJ/mol)**

reaction	type	heat of reaction (kJ/mol)	Gibbs energy of reaction (kJ/mol)	log10 K
C=CCSCCl + O (water) = C=CCSCO + Cl (hydrogen chloride)	exchange of chlorine for hydroxyl	16	18	-3.2